**Vibrations, computed (gas phase, harmonic)**

C#COc1ncc(B(O)O)c(N(C)[C@H](C)CN)n1, C10H15BN4O3

Vibrational wavenumbers, cm⁻¹: 26, 53, 78, 89, 103, 122, 150, 160, 179, 206, 209, 228, 238, 254, 256, 305, 318, 340, 372, 397, 412, 413, 417, 467, 500, 531, 549, 554, 579, 608, 615, 662, 675, 702, 738, 763, 812, 853, 879, 916, 937, 1001, 1004, 1011, 1032, 1036, 1077, 1081, 1106, 1135, 1147, 1164, 1180, 1194, 1231, 1262, 1293, 1300, 1312, 1329, 1352, 1378, 1408, 1415, 1422, 1434, 1445, 1460, 1487, 1496, 1503, 1509, 1519, 1541, 1583, 1629, 1643, 2235, 3007, 3040, 3044, 3092, 3115, 3119, 3128, 3156, 3162, 3203, 3347, 3482, 3508, 3595, 3856
Zero-point energy: 693.0 kJ/mol
Entropy at 298.15 K (vibrations below 60 cm^-1 counted as 60): 561.9 J/(mol K)
Rotational constants (GHz): 0.681, 0.272, 0.217

COP(=O)(CCCCCN)OC, C7H18NO3P

Vibrational wavenumbers, cm⁻¹: 30, 44, 49, 60, 83, 87, 95, 109, 124, 148, 161, 202, 219, 238, 266, 291, 307, 392, 433, 463, 497, 549, 721, 741, 757, 801, 835, 860, 865, 920, 1019, 1033, 1043, 1081, 1085, 1088, 1097, 1112, 1121, 1190, 1192, 1212, 1216, 1228, 1246, 1284, 1296, 1308, 1335, 1343, 1362, 1396, 1403, 1413, 1453, 1480, 1484, 1489, 1494, 1507, 1508, 1510, 1517, 1517, 1519, 1665, 3009, 3014, 3035, 3036, 3040, 3045, 3049, 3054, 3056, 3081, 3086, 3103, 3133, 3137, 3166, 3168, 3496, 3580
Zero-point energy: 687.2 kJ/mol
Entropy at 298.15 K (vibrations below 60 cm^-1 counted as 60): 550.3 J/(mol K)
Rotational constants (GHz): 1.779, 0.263, 0.246

CC#CC[C@](O)(C#N)P(C)C, C8H12NOP

Vibrational wavenumbers, cm⁻¹: 35, 45, 60, 70, 122, 160, 182, 190, 209, 214, 232, 260, 274, 286, 373, 381, 387, 423, 446, 485, 597, 692, 710, 733, 759, 838, 874, 894, 916, 941, 978, 1056, 1060, 1088, 1119, 1170, 1269, 1314, 1323, 1333, 1372, 1421, 1464, 1468, 1474, 1476, 1486, 1492, 1492, 2274, 2315, 3039, 3041, 3052, 3058, 3108, 3125, 3128, 3129, 3131, 3140, 3141, 3734
Zero-point energy: 478.9 kJ/mol
Entropy at 298.15 K (vibrations below 60 cm^-1 counted as 60): 498.0 J/(mol K)
Rotational constants (GHz): 1.721, 0.552, 0.480

CN(C)[C@H](O)CC(=O)CCC#N, C8H14N2O2

Vibrational wavenumbers, cm⁻¹: 33, 40, 67, 84, 106, 133, 161, 192, 247, 249, 269, 301, 339, 367, 381, 399, 448, 471, 524, 543, 593, 656, 772, 857, 870, 912, 953, 1006, 1028, 1050, 1074, 1074, 1096, 1126, 1140, 1184, 1196, 1216, 1251, 1292, 1298, 1317, 1334, 1339, 1409, 1416, 1434, 1443, 1466, 1476, 1476, 1479, 1493, 1510, 1513, 1528, 1766, 2299, 2960, 2970, 3030, 3046, 3066, 3081, 3082, 3088, 3093, 3129, 3129, 3130, 3140, 3815
Zero-point energy: 577.0 kJ/mol
Entropy at 298.15 K (vibrations below 60 cm^-1 counted as 60): 488.7 J/(mol K)
Rotational constants (GHz): 2.229, 0.371, 0.344

C[C@H]1CCC[C@@H](S)C1, C7H14S

Vibrational wavenumbers, cm⁻¹: 132, 149, 190, 222, 232, 282, 338, 346, 407, 434, 443, 516, 736, 800, 850, 863, 897, 907, 937, 973, 996, 998, 1061, 1090, 1118, 1128, 1178, 1189, 1239, 1270, 1290, 1299, 1312, 1339, 1356, 1378, 1381, 1385, 1403, 1413, 1482, 1487, 1494, 1503, 1505, 1506, 2693, 2995, 3005, 3013, 3015, 3024, 3030, 3035, 3068, 3080, 3081, 3092, 3104, 3112
Zero-point energy: 519.2 kJ/mol
Entropy at 298.15 K (vibrations below 60 cm^-1 counted as 60): 379.6 J/(mol K)
Rotational constants (GHz): 2.760, 1.106, 0.840

C=C[C@H](OC(=O)CCO)c1ccc(N)cc1, C12H15NO3

Vibrational wavenumbers, cm⁻¹: 21, 35, 47, 64, 80, 102, 134, 166, 200, 216, 245, 290, 303, 314, 340, 395, 416, 426, 475, 511, 540, 545, 585, 608, 620, 650, 668, 701, 746, 824, 831, 844, 866, 890, 899, 947, 955, 961, 977, 984, 1018, 1029, 1036, 1081, 1093, 1107, 1128, 1145, 1197, 1205, 1229, 1232, 1280, 1290, 1310, 1321, 1354, 1359, 1376, 1401, 1412, 1439, 1452, 1458, 1477, 1514, 1559, 1635, 1656, 1674, 1696, 1767, 3027, 3057, 3076, 3105, 3111, 3158, 3171, 3171, 3173, 3189, 3196, 3256, 3571, 3674, 3796
Zero-point energy: 670.4 kJ/mol
Entropy at 298.15 K (vibrations below 60 cm^-1 counted as 60): 532.3 J/(mol K)
Rotational constants (GHz): 0.742, 0.307, 0.244